Binding of pairs of molecules, calculated (isolated molecules, best geometry found, against the relaxed molecules far apart, ±0.1 kcal/mol)

pair,interaction energy (kcal/mol),closest contact
C[P@@H]CC(C)=O with fluorobenzene (Fc1ccccc1),-4.2,H···H 2.73 Å
COC[C@@H](O)Cl with fluorobenzene (Fc1ccccc1),-4.3,H···C 2.70 Å
CCC(=O)Cl with thiophene (c1ccsc1),-5.1,H···C 2.90 Å
CCB(C)C with aniline (Nc1ccccc1),-5.5,H···H 2.36 Å